## Tautomeric equilibria (calculated, isolated molecules, 298.15 K, ±0.018 eV)

| tautomer A | tautomer B | ΔH (A to B) (eV) | ΔG (A to B) (eV) | B at equilibrium (%) |
| --- | --- | --- | --- | --- |
| NC(S)=NOC(F)(F)F | NC(=S)NOC(F)(F)F | -0.095 | -0.074 | 95 |
| N=C(S)NOC(F)(F)F | NC(=S)NOC(F)(F)F | -0.577 | -0.577 | >99 |